## Conformers of C=C[C@@H]1O[C@@H](CCO)CC[C@@H]1Cl (calculated, isolated molecules, atoms numbered as in the SMILES, hydrogens last, machine-learned potential, ±0.1 kcal/mol)

| conformer | shape | ΔE (kcal/mol) |
| --- | --- | --- |
| 1 | C1-C2-C3-O4 -107°; O4-C5-C6-C7 -61°; C5-C6-C7-O8 74°; C6-C7-O8-H22 -46°; C2 on C3 axial; C6 on C5 equatorial; Cl12 on C11 equatorial; hydrogen bond O8-H···O4 1.99 Å | 0.00 |
| 2 | C1-C2-C3-O4 -107°; O4-C5-C6-C7 -61°; C5-C6-C7-O8 -175°; C6-C7-O8-H22 -173°; C2 on C3 axial; C6 on C5 equatorial; Cl12 on C11 equatorial | 2.23 |
| 3 | C1-C2-C3-O4 -3°; O4-C5-C6-C7 -50°; C5-C6-C7-O8 180°; C6-C7-O8-H22 63°; C2 on C3 equatorial; C6 on C5 axial; Cl12 on C11 axial | 3.16 |
| 4 | C1-C2-C3-O4 -108°; O4-C5-C6-C7 -174°; C5-C6-C7-O8 177°; C6-C7-O8-H22 -58°; C2 on C3 axial; C6 on C5 equatorial; Cl12 on C11 equatorial | 3.47 |
| 5 | C1-C2-C3-O4 -109°; O4-C5-C6-C7 -175°; C5-C6-C7-O8 174°; C6-C7-O8-H22 178°; C2 on C3 axial; C6 on C5 equatorial; Cl12 on C11 equatorial | 3.64 |